Calculated positions (Å), relaxed molecules. Atoms in no particular order

26
C10H11BO4
O 0.786 -4.822 -1.041
H 0.370 2.815 -0.569
C -0.046 3.089 2.786
H -2.831 1.093 -0.559
C -0.057 2.669 0.413
H 1.977 -1.706 -2.095
C 0.152 -1.963 -1.169
H -1.557 2.069 3.921
O 0.558 0.337 -1.689
H 0.382 3.581 3.647
C -1.151 1.820 0.560
H -2.537 0.950 1.948
H -1.447 1.604 -1.555
C 1.301 -2.439 -1.663
C -1.137 2.238 2.940
H -0.586 -2.610 -0.715
C -0.158 -0.513 -1.219
H 1.340 3.963 1.400
C 0.491 3.304 1.523
O 2.813 -4.463 -2.152
O -1.360 -0.267 -0.671
C -1.747 1.124 -0.627
H 1.103 -5.726 -1.074
B 1.658 -3.959 -1.623
H 3.374 -3.797 -2.548
C -1.688 1.610 1.830

SMILES: O=C(/C=C/B(O)O)OCc1ccccc1


24
C8H12O4
O -0.362 0.367 1.326
H 0.836 1.853 -1.374
C 0.735 -0.736 -0.514
H -2.342 -1.037 3.510
H -0.664 -0.480 3.739
C -1.593 -0.319 3.198
H -1.097 0.381 -0.601
C -1.359 -0.448 1.725
O 0.462 -0.065 -2.790
H 0.034 3.934 -0.137
O -1.964 -1.173 0.978
H -1.933 0.693 3.416
H 1.736 -0.645 -0.083
C 0.506 1.781 -0.335
C -0.134 0.434 -0.096
H 2.446 -2.358 -1.912
O -1.601 2.816 0.169
H 1.392 1.904 0.294
C 0.873 -0.897 -2.012
C -0.427 2.933 -0.076
C 1.535 -2.166 -2.477
H 0.308 -1.660 -0.116
H 0.860 -3.003 -2.294
H 1.753 -2.104 -3.538

SMILES: CC(=O)C[C@H](CC=O)OC(C)=O


18
C7H10O
H -0.968 -2.174 0.841
C -1.063 -1.088 0.770
H 0.159 1.598 2.664
H 1.800 -0.326 2.646
H -0.633 -0.743 2.879
C -0.289 -0.439 1.900
H 1.221 -0.255 -3.172
C -0.221 -0.319 -1.643
H 1.645 -0.404 0.828
C 1.181 -0.173 1.775
H 0.041 1.480 0.847
H -0.466 1.936 -2.721
O 0.355 1.553 -3.034
C 0.231 0.142 -2.958
H -0.450 -0.233 -3.726
C 0.203 0.973 1.787
C -0.619 -0.672 -0.560
H -2.125 -0.857 0.876

SMILES: OCC#CCC1CC1


28
C11H14O2S
H -0.005 3.688 4.350
H 0.993 0.396 -0.441
H 0.492 0.198 -2.464
C -2.295 0.500 0.369
O -1.011 2.590 3.007
C -1.143 0.159 -0.363
H 0.704 3.724 2.721
C 0.174 1.476 1.202
H 1.662 -3.926 -1.012
C -0.982 1.805 1.905
C -2.221 1.314 1.476
H -0.563 -0.725 -3.537
H 0.902 2.282 3.750
C 0.227 3.093 3.473
C 0.792 -1.924 -2.437
H 1.141 1.831 1.519
C 0.083 0.669 0.071
H 0.184 -2.833 -2.498
C -0.108 -0.707 -2.547
H -3.249 0.112 0.042
C -1.231 -0.726 -1.531
H 3.035 -3.106 -1.789
C 2.273 -3.018 -1.009
O 1.476 -1.873 -1.204
H 1.511 -1.931 -3.265
H -3.106 1.588 2.032
H 2.757 -2.916 -0.042
S -2.492 -1.741 -1.776

SMILES: COCCC(=S)c1ccc(OC)cc1


17
C5H5F3O4
F 0.580 2.345 0.488
F 0.293 1.660 2.507
H 1.529 -2.037 0.300
O 0.027 -1.895 -2.513
O 1.680 -1.628 -0.567
O -0.996 0.053 -2.162
C 0.767 -0.570 -0.651
C -0.335 1.886 1.352
H 0.764 -2.348 -2.069
F -1.220 2.861 1.554
C -1.022 0.644 0.834
O 0.129 -1.344 1.477
C -0.045 -0.489 0.640
C -0.169 -0.760 -1.855
H 1.280 0.381 -0.801
H -1.757 0.342 1.575
H -1.501 0.899 -0.109

SMILES: O=C(O)[C@H](O)C(=O)CC(F)(F)F


18
C6H8N2O2
N 3.357 -0.725 0.896
C 0.398 -0.704 -1.207
C 1.736 -1.123 -1.013
H -3.235 2.256 -0.057
H 4.038 -1.233 0.354
C 0.015 -0.012 -0.080
C -3.398 1.200 -0.252
H -3.818 0.736 0.636
H 2.343 -1.701 -1.686
N 1.088 0.009 0.784
O -2.170 0.562 -0.615
O -1.359 1.204 1.388
H 3.283 -1.142 1.812
H 1.090 0.518 1.650
C -1.213 0.643 0.322
H -0.227 -0.894 -2.061
H -4.057 1.065 -1.102
C 2.129 -0.660 0.231

SMILES: COC(=O)c1ccc(N)[nH]1